## Bonds broken and formed (calculated, gas phase, 298.15 K, bond dissociation enthalpies in kcal/mol, ±0.5 kcal/mol)

CCC(C)NC(C)=O + ClCl (chlorine) -> Cl (hydrogen chloride) + CC(=O)NC(C)CCCl: ΔH -28.9 kcal/mol
  broken: H-C in CCC(C)NC(C)=O 101.2, Cl-Cl in ClCl (chlorine) 57.8
  formed: H-Cl in Cl (hydrogen chloride) 103.0, C-Cl in CC(=O)NC(C)CCCl 84.9